**Vibrations, calculated (isolated molecules, harmonic)**

C/C=C/[C@@H](C=O)CN, C6H11NO

Harmonic vibrations (cm^-1): 60, 84, 133, 148, 204, 217, 235, 302, 343, 372, 393, 526, 692, 798, 839, 881, 919, 950, 997, 1022, 1069, 1071, 1097, 1148, 1164, 1191, 1226, 1323, 1331, 1349, 1370, 1406, 1419, 1438, 1490, 1500, 1505, 1658, 1718, 1773, 2934, 3002, 3036, 3044, 3088, 3098, 3122, 3132, 3144, 3513, 3599
Zero-point energy: 4.468 eV
Entropy at 298.15 K (vibrations below 60 cm^-1 counted as 60): 401.4 J/(mol K)
Rotational constants (GHz): 3.768, 1.033, 0.871

C/C=C\[C@@H](C=O)Cc1ccccc1, C12H14O

Harmonic vibrations (cm^-1): 36, 54, 61, 80, 93, 119, 173, 204, 242, 293, 331, 365, 412, 474, 507, 536, 585, 629, 699, 713, 733, 761, 837, 850, 859, 890, 923, 942, 986, 997, 1004, 1019, 1023, 1040, 1050, 1064, 1083, 1112, 1152, 1172, 1197, 1199, 1234, 1274, 1292, 1300, 1335, 1359, 1369, 1410, 1414, 1442, 1485, 1487, 1489, 1496, 1533, 1632, 1654, 1708, 1776, 2923, 3029, 3036, 3056, 3095, 3104, 3129, 3138, 3158, 3163, 3175, 3186, 3194, 3207
Zero-point energy: 6.186 eV
Entropy at 298.15 K (vibrations below 60 cm^-1 counted as 60): 476.0 J/(mol K)
Rotational constants (GHz): 1.294, 0.543, 0.455

C/C=C/[C@@H](C=O)OC, C6H10O2

Harmonic vibrations (cm^-1): 73, 86, 112, 161, 169, 205, 220, 246, 331, 372, 452, 523, 684, 789, 866, 974, 985, 1005, 1068, 1072, 1110, 1135, 1172, 1189, 1235, 1286, 1303, 1324, 1358, 1400, 1420, 1482, 1490, 1500, 1501, 1521, 1721, 1787, 2952, 3010, 3014, 3035, 3078, 3097, 3123, 3147, 3156, 3161
Zero-point energy: 4.098 eV
Entropy at 298.15 K (vibrations below 60 cm^-1 counted as 60): 402.6 J/(mol K)
Rotational constants (GHz): 2.291, 1.496, 0.980